**Reaction enthalpies from bond strengths (computed, isolated molecules, 298.15 K, bond dissociation enthalpies in kcal/mol, from a machine-learned potential, ±0.5 kcal/mol)**

NCPO + O → NO + CPO; broken N-C in NCPO 82.8, O-H in O 118.6; formed N-O in NO 63.6, C-H in CPO 98.0; ΔH 201.4 - 161.6 = 39.8 kcal/mol

O=C(O)CCP + BrBr → Br + O=C(O)C(Br)CP; broken H-C in O=C(O)CCP 91.1, Br-Br in BrBr 46.0; formed H-Br in Br 87.2, C-Br in O=C(O)C(Br)CP 58.6; ΔH 137.1 - 145.8 = -8.7 kcal/mol

O=C(O)PCCF + C → CO + O=CPCCF; broken O-C in O=C(O)PCCF 102.8, C-H in C 104.7; formed O-C in CO 91.8, C-H in O=CPCCF 83.4; ΔH 207.5 - 175.2 = 32.3 kcal/mol

O=CCPO + N → NO + O=CCP; broken O-P in O=CCPO 95.8, N-H in N 107.2; formed O-N in NO 63.6, P-H in O=CCP 82.0; ΔH 203.0 - 145.6 = 57.4 kcal/mol

O=[N+]([O-])PCCCl + ClCl → Cl + O=[N+]([O-])PC(Cl)CCl; broken H-C in O=[N+]([O-])PCCCl 97.3, Cl-Cl in ClCl 57.8; formed H-Cl in Cl 103.0, C-Cl in O=[N+]([O-])PC(Cl)CCl 77.2; ΔH 155.1 - 180.2 = -25.1 kcal/mol